Computed conformers (gas phase, atoms numbered as in the SMILES, hydrogens last, ±0.4 kJ/mol)

**O=C(O)[C@H]1C[C@@H](Br)C(=O)O1**

conformer: shape | energy above the lowest (kJ/mol)
- 1: O1-C2-O3-H11 -2°; O1-C2-C4-C5 55° | 0.0
- 2: O1-C2-O3-H11 -178°; O1-C2-C4-C5 52° | 0.9
- 3: O1-C2-O3-H11 1°; O1-C2-C4-C5 -118° | 2.1
- 4: O1-C2-O3-H11 179°; O1-C2-C4-C5 65° | 5.5
- 5: O1-C2-O3-H11 1°; O1-C2-C4-C5 -98° | 6.2

**O=C(O)[C@H]1C[C@@H](F)C(=O)O1**

- 1: O1-C2-O3-H11 -1°; O1-C2-C4-C5 62° | 0.0
- 2: O1-C2-O3-H11 1°; O1-C2-C4-C5 -109° | 1.5
- 3: O1-C2-O3-H11 -179°; O1-C2-C4-C5 54° | 2.4
- 4: O1-C2-O3-H11 -1°; O1-C2-C4-C5 29° | 4.1
- 5: O1-C2-O3-H11 -175°; O1-C2-C4-C5 -85° | 29.7

**O=C1O[C@H](C(=O)O)C[C@H]1F**

- 1: O3-C4-C5-O6 -37°; C4-C5-O7-H12 176° | 0.0
- 2: O3-C4-C5-O6 147°; C4-C5-O7-H12 -178° | 2.1
- 3: O3-C4-C5-O6 -179°; C4-C5-O7-H12 2° | 4.8
- 4: O3-C4-C5-O6 -109°; C4-C5-O7-H12 -177° | 5.5
- 5: O3-C4-C5-O6 -168°; C4-C5-O7-H12 -2° | 6.4

**O=C1O[C@H](C(=O)O)C[C@H]1O**

- 1: O3-C4-C5-O6 -30°; C4-C5-O7-H12 176°; C8-C9-O10-H16 149° | 0.0
- 2: O3-C4-C5-O6 152°; C4-C5-O7-H12 -178°; C8-C9-O10-H16 151° | 2.3
- 3: O3-C4-C5-O6 -168°; C4-C5-O7-H12 -2°; C8-C9-O10-H16 153° | 6.3
- 4: O3-C4-C5-O6 152°; C4-C5-O7-H12 -177°; C8-C9-O10-H16 171° | 9.3